## Computed tautomers (gas phase, 298.15 K, from a machine-learned potential, ±2 kJ/mol)

| tautomer A | tautomer B | ΔH (A to B) (kJ/mol) | ΔG (A to B) (kJ/mol) |
| --- | --- | --- | --- |
| CSc1cnc(C(C)(C)C)[nH]1 | CSc1c[nH]c(C(C)(C)C)n1 | -0.6 | 0.2 |